Reaction energies, calculated (gas phase, 298.15 K, machine-learned potential, ±0.7 kcal/mol)

reaction                                                                                                      type                                              ΔH (kcal/mol)  Gibbs energy of reaction (kcal/mol)
COC(=O)C1CC1C=CNC(C)=O + hydrogen chloride (Cl) -> COC(=O)C1CC1C(Cl)CNC(C)=O                                  addition of hydrogen chloride to the C=C bond     -13.2          -2.6
COC(=O)C1CC1C=CNC(C)=O + chlorine (ClCl) -> CC(=O)NC=CC1CC1C(=O)OCCl + hydrogen chloride (Cl)                 chlorination of a saturated carbon                -25.5          -24.1
COC(=O)C1CC1C=CNC(C)=O + water (O) -> CC(=O)NC=CC1CC1C(=O)O + methanol (CO)                                   hydrolysis of the C(=O)-O bond                    6.1            4.4
COC(=O)C1CC1C=CNC(C)=O + hydrogen ([H][H]) -> COC(=O)CCCC=CNC(C)=O                                            opening of the three-membered ring with hydrogen  -32.1          -23.1
COC(=O)C1CC1C=CNC(C)=O + hydrogen chloride (Cl) -> COC(=O)C1CC1CC(Cl)NC(C)=O                                  addition of hydrogen chloride to the C=C bond     -13.3          -1.7
COC(=O)C1CC1C=CNC(C)=O + hydrogen bromide (Br) -> COC(=O)C1CC1C(Br)CNC(C)=O                                   addition of hydrogen bromide to the C=C bond      -15.7          -3.9
COC(=O)C1CC1C=CNC(C)=O + bromine (BrBr) -> COC(=O)C1CC1C(Br)C(Br)NC(C)=O                                      addition of bromine to the C=C bond               -26.0          -14.4
COC(=O)C1CC1C=CNC(C)=O + water (O) -> COC(=O)C1CC1C(O)CNC(C)=O                                                addition of water to the C=C bond                 -9.4           2.7
C=CC1CCCC(C(C)C)C1 + methane (C) -> C=CC1CCCC(C)C1 + propane (CCC)                                            exchange of groups with methane                   2.4            0.6
C=CC1CCCC(C(C)C)C1 + hydrogen bromide (Br) -> CC(C)C1CCCC(C(C)Br)C1                                           addition of hydrogen bromide to the C=C bond      -19.4          -8.1
C=CC1CCCC(C(C)C)C1 + methane (C) -> C=CC1CCCC(CC)C1 + ethane (CC)                                             exchange of groups with methane                   3.0            1.8
C=CC1CCCC(C(C)C)C1 + 1,3-butadiene (C=CC=C) -> CC(C)C1CCCC(C2CC=CCC2)C1                                       Diels-Alder reaction with 1,3-butadiene           -38.0          -22.8
C=CC1CCCC(C(C)C)C1 + hydrogen ([H][H]) -> CCC1CCCC(C(C)C)C1                                                   hydrogenation of the C=C bond                     -29.7          -21.0
C=CC1CCCC(C(C)C)C1 + water (O) -> CC(C)C1CCCC(C(C)O)C1                                                        addition of water to the C=C bond                 -11.4          0.1
C=CC1CCCC(C(C)C)C1 + chlorine (ClCl) -> C=CC1CCC(Cl)C(C(C)C)C1 + hydrogen chloride (Cl)                       chlorination of a saturated carbon                -32.0          -30.8
C=CC1CCCC(C(C)C)C1 + hydrogen chloride (Cl) -> CC(C)C1CCCC(CCCl)C1                                            addition of hydrogen chloride to the C=C bond     -14.8          -3.7
O=C(O)CCCC(F)Cl + methanol (CO) -> COC(=O)CCCC(F)Cl + water (O)                                               esterification with methanol                      -5.0           -3.6
O=C(O)CCCC(F)Cl + chlorine (ClCl) -> O=C(O)CCCC(F)(Cl)Cl + hydrogen chloride (Cl)                             chlorination of a saturated carbon                -27.3          -26.3
O=C(O)CCCC(F)Cl -> O=C(O)CCC=CF + hydrogen chloride (Cl)                                                      loss of hydrogen chloride                         16.3           5.4
O=C(O)CCCC(F)Cl + chlorine (ClCl) -> O=C(O)CC(Cl)CC(F)Cl + hydrogen chloride (Cl)                             chlorination of a saturated carbon                -29.2          -28.6
O=C(O)CCCC(F)Cl + methylamine (CN) -> CNC(=O)CCCC(F)Cl + water (O)                                            condensation of the acid with methylamine         -6.5           -6.1
O=C(O)CCCC(F)Cl + methane (C) -> CCCCC(F)Cl + formic acid (O=CO)                                              exchange of groups with methane                   10.0           7.6
O=C(O)CCCC(F)Cl + water (O) -> O=C(O)CCCC(O)F + hydrogen chloride (Cl)                                        exchange of chlorine for hydroxyl                 -4.7           -2.9
O=C(O)CCCC(F)Cl + methane (C) -> CCCCC(=O)O + FCCl                                                            exchange of groups with methane                   8.8            6.2
COC(NO)c1ncon1 + nitric acid (O[N+](=O)[O-]) -> COC(NO)c1noc([N+](=O)[O-])n1 + water (O)                      nitration of the aromatic ring with nitric acid   -14.6          -13.7
COC(NO)c1ncon1 + chlorine (ClCl) -> ONC(OCCl)c1ncon1 + hydrogen chloride (Cl)                                 chlorination of a saturated carbon                -31.2          -30.7
COC(NO)c1ncon1 + chlorine (ClCl) -> COC(Cl)(NO)c1ncon1 + hydrogen chloride (Cl)                               chlorination of a saturated carbon                -30.0          -29.6
COC(NO)c1ncon1 + chlorine (ClCl) -> COC(NO)c1noc(Cl)n1 + hydrogen chloride (Cl)                               chlorination of the aromatic ring                 -24.8          -24.6
CN(C)c1ccc(C#N)nn1 + nitric acid (O[N+](=O)[O-]) -> CN(C)c1cc([N+](=O)[O-])c(C#N)nn1 + water (O)              nitration of the aromatic ring with nitric acid   -21.2          -20.0
CN(C)c1ccc(C#N)nn1 + methane (C) -> hydrogen cyanide (C#N) + Cc1ccc(N(C)C)nn1                                 exchange of groups with methane                   5.4            4.8
CN(C)c1ccc(C#N)nn1 + nitric acid (O[N+](=O)[O-]) -> CN(C)c1nnc(C#N)cc1[N+](=O)[O-] + water (O)                nitration of the aromatic ring with nitric acid   -20.5          -18.3
CN(C)c1ccc(C#N)nn1 + chlorine (ClCl) -> CN(CCl)c1ccc(C#N)nn1 + hydrogen chloride (Cl)                         chlorination of a saturated carbon                -31.1          -30.0
CN(C)c1ccc(C#N)nn1 + water (O) -> CN(C)c1ccc(C(N)=O)nn1                                                       addition of water to the C≡N bond                 -25.1          -13.7
CN(C)c1ccc(C#N)nn1 + chlorine (ClCl) -> CN(C)c1nnc(C#N)cc1Cl + hydrogen chloride (Cl)                         chlorination of the aromatic ring                 -23.6          -22.4
CN(C)c1ccc(C#N)nn1 + chlorine (ClCl) -> CN(C)c1cc(Cl)c(C#N)nn1 + hydrogen chloride (Cl)                       chlorination of the aromatic ring                 -27.2          -26.8
Brc1nc(-c2ccccc2)co1 + nitric acid (O[N+](=O)[O-]) -> O=[N+]([O-])c1ccccc1-c1coc(Br)n1 + water (O)            nitration of the aromatic ring with nitric acid   -25.4          -23.6
Brc1nc(-c2ccccc2)co1 + chlorine (ClCl) -> Clc1cccc(-c2coc(Br)n2)c1 + hydrogen chloride (Cl)                   chlorination of the aromatic ring                 -29.3          -28.6
Brc1nc(-c2ccccc2)co1 + chlorine (ClCl) -> Clc1ccc(-c2coc(Br)n2)cc1 + hydrogen chloride (Cl)                   chlorination of the aromatic ring                 -29.3          -28.8
Brc1nc(-c2ccccc2)co1 + hydrogen chloride (Cl) -> Clc1nc(-c2ccccc2)co1 + hydrogen bromide (Br)                 exchange of bromine for chlorine                  0.5            0.5
Brc1nc(-c2ccccc2)co1 + nitric acid (O[N+](=O)[O-]) -> O=[N+]([O-])c1cccc(-c2coc(Br)n2)c1 + water (O)          nitration of the aromatic ring with nitric acid   -30.3          -28.7
NC(=O)C[SiH2]c1ccc(F)cc1 + chlorine (ClCl) -> NC(=O)C[SiH2]c1ccc(F)c(Cl)c1 + hydrogen chloride (Cl)           chlorination of the aromatic ring                 -26.8          -26.0
NC(=O)C[SiH2]c1ccc(F)cc1 + nitric acid (O[N+](=O)[O-]) -> NC(=O)C[SiH2]c1ccc(F)c([N+](=O)[O-])c1 + water (O)  nitration of the aromatic ring with nitric acid   -23.5          -21.8
NC(=O)C[SiH2]c1ccc(F)cc1 + methane (C) -> CC[SiH2]c1ccc(F)cc1 + formamide (NC=O)                              exchange of groups with methane                   11.5           9.0
NC(=O)C[SiH2]c1ccc(F)cc1 + methane (C) -> acetamide (CC(N)=O) + C[SiH2]c1ccc(F)cc1                            exchange of groups with methane                   3.0            -0.5
NC(=O)C[SiH2]c1ccc(F)cc1 + chlorine (ClCl) -> NC(=O)C(Cl)[SiH2]c1ccc(F)cc1 + hydrogen chloride (Cl)           chlorination of a saturated carbon                -27.3          -26.1
NC(=O)C[SiH2]c1ccc(F)cc1 + water (O) -> ammonia (N) + O=C(O)C[SiH2]c1ccc(F)cc1                                hydrolysis of the C(=O)-N bond                    1.2            1.6
NC(=O)C[SiH2]c1ccc(F)cc1 + chlorine (ClCl) -> NC(=O)C[SiH2]c1ccc(F)cc1Cl + hydrogen chloride (Cl)             chlorination of the aromatic ring                 -30.4          -29.1
NC(=O)C[SiH2]c1ccc(F)cc1 + nitric acid (O[N+](=O)[O-]) -> NC(=O)C[SiH2]c1ccc(F)cc1[N+](=O)[O-] + water (O)    nitration of the aromatic ring with nitric acid   -32.1          -29.2
OCC=CCF + chlorine (ClCl) -> OCC=CC(F)Cl + hydrogen chloride (Cl)                                             chlorination of a saturated carbon                -30.6          -30.0
OCC=CCF + methane (C) -> CC=CCO + fluoromethane (CF)                                                          exchange of groups with methane                   4.1            3.0
OCC=CCF -> O=CC=CCF + hydrogen ([H][H])                                                                       loss of hydrogen from the alcohol                 14.3           6.1
OCC=CCF + methane (C) -> allyl alcohol (C=CCO) + CCF                                                          exchange of groups with methane                   3.0            1.4
OCC=CCF + hydrogen chloride (Cl) -> OCC(Cl)CCF                                                                addition of hydrogen chloride to the C=C bond     -18.5          -7.2
OCC=CCF + chlorine (ClCl) -> OC(Cl)C=CCF + hydrogen chloride (Cl)                                             chlorination of a saturated carbon                -33.3          -32.5
OCC=CCF + water (O) -> OCCC(O)CF                                                                              addition of water to the C=C bond                 -14.0          -1.9
OCC=CCF + water (O) -> OCC(O)CCF                                                                              addition of water to the C=C bond                 -14.1          -1.4